Calculated geometry (gas phase, Å, at the energy minimum)

COC(CO)(OC)c1ccccc1, C10H14O3:

27
C10H14O3
H -2.681 -1.740 -1.036
H 3.634 2.686 0.509
C 0.544 1.649 -0.433
H -0.321 -1.944 -2.164
H 1.652 3.456 -0.755
C -2.746 -0.653 -1.092
C 2.770 2.044 0.410
H 1.658 -1.033 1.304
H -3.130 -0.365 -2.067
H -1.241 1.406 1.701
C 2.769 0.779 0.991
O -0.327 -1.875 -0.088
C 1.659 -0.046 0.861
H -3.417 -0.282 -0.318
H -0.710 -0.840 2.187
H -2.240 -1.205 1.390
H 0.550 -3.228 -1.294
C -0.678 -0.521 0.075
C -1.412 -0.501 1.421
C 1.657 2.476 -0.300
H 1.251 -1.599 -1.417
H 3.633 0.435 1.542
C 0.541 0.382 0.143
O -1.955 0.764 1.719
C 0.325 -2.166 -1.315
O -1.464 -0.054 -0.983
H -0.320 1.975 -0.991

Rotational constants (GHz): 1.268, 0.617, 0.552

COC(COC(C)=O)(OC)C(C)C, C9H18O4:

31
C9H18O4
H -1.428 -2.620 -2.179
H 2.269 1.998 1.803
C 1.413 -0.362 0.580
H 2.463 -2.002 -0.321
C -1.145 0.020 0.700
H 2.385 -1.423 2.182
O -2.956 -0.044 -1.311
O -1.423 -1.146 -0.074
H 2.297 0.259 0.423
C -2.319 -1.037 -1.073
O 0.285 1.697 1.249
O 0.330 1.010 -0.978
C -2.416 -2.330 -1.826
H -1.567 1.819 -1.316
H -0.331 2.974 -0.760
H 1.230 3.427 1.658
H -0.254 2.301 -2.402
H -3.097 -2.212 -2.661
C 1.448 -0.896 2.007
C -0.514 2.089 -1.369
H -1.911 0.773 0.536
H 0.718 -2.240 -0.265
H -1.155 -0.281 1.743
C 1.476 2.465 1.217
H 0.639 -1.607 2.179
C 1.500 -1.503 -0.430
C 0.232 0.597 0.361
H -2.773 -3.112 -1.160
H 1.361 -0.096 2.741
H 1.419 -1.132 -1.449
H 1.825 2.614 0.194

Rotational constants (GHz): 1.148, 0.607, 0.491

COC(COC(C)=O)(OC)C1CCC1, C10H18O4:

32
C10H18O4
C 1.016 -1.619 3.601
H -0.635 0.371 -3.417
H -1.109 -2.113 0.234
C -0.510 -0.241 -0.659
C 0.528 -2.130 2.279
C -0.215 -1.498 0.154
H 1.945 -1.071 3.453
H 1.182 -2.453 4.273
C -1.505 0.129 -2.807
C 0.711 1.941 -1.603
O 0.233 -1.109 1.453
C -2.530 0.141 0.546
O -1.325 0.675 0.022
H 0.290 -0.928 4.024
H -1.925 1.047 -2.395
H -2.335 -0.507 1.402
H 0.552 -2.086 -0.347
H 2.076 3.239 -0.347
H 2.477 0.435 0.461
H 1.347 -0.146 -1.685
O -1.174 -0.790 -1.778
H -3.079 -0.415 -0.214
O 0.413 -3.288 1.970
H -2.249 -0.363 -3.427
C 1.661 1.060 0.106
C 0.765 0.504 -1.028
H -3.122 0.990 0.873
H -0.145 2.477 -1.197
H 2.885 2.067 -1.404
H 1.046 1.368 0.948
C 1.994 2.257 -0.808
H 0.738 2.059 -2.683

Rotational constants (GHz): 0.946, 0.492, 0.395

COC(COC(C)=O)(OC)c1ccc(Cl)cc1, C12H15ClO4:

32
C12H15ClO4
C 0.326 -0.145 -1.753
Cl -3.198 1.748 3.563
H 3.285 2.527 -0.131
H 2.159 -2.137 -1.536
H -2.260 -2.699 -0.252
C -1.965 1.298 2.434
C -2.578 -2.327 -1.224
O 1.876 1.246 -0.781
H -0.257 0.713 -2.073
H -0.298 2.513 -0.237
O -2.354 0.020 -1.702
H 0.077 -1.285 1.679
C -1.582 2.197 1.447
C -0.599 1.825 0.541
H 3.350 0.930 0.651
H -1.692 -0.638 3.305
O -0.513 -1.283 -1.577
H -3.645 -2.140 -1.222
C 2.667 -1.506 -0.806
C -1.848 -1.054 -1.526
C -1.378 0.045 2.529
O 1.741 -0.908 0.087
C 1.026 0.180 -0.431
H 3.321 -2.123 -0.197
C -0.390 -0.315 1.617
C 0.006 0.572 0.621
H 2.087 2.091 1.109
C 2.692 1.717 0.282
H -2.054 3.166 1.388
H 1.061 -0.394 -2.513
H 3.261 -0.751 -1.324
H -2.326 -3.081 -1.967

Rotational constants (GHz): 0.576, 0.309, 0.242

COC(COC(C)=O)(OC)c1ccncc1, C11H15NO4:

31
C11H15NO4
C 1.272 -1.902 0.723
N 1.140 -1.974 3.122
H 1.001 2.100 -2.224
C 0.214 2.291 -1.496
H -4.700 0.815 0.007
H -4.028 -0.729 0.610
H 0.057 0.994 1.942
O -1.785 -0.538 -0.481
H -3.409 0.797 1.224
H 1.837 -3.541 1.988
O -2.795 1.070 -1.701
H 1.543 -2.405 -0.195
H 0.308 3.304 -1.118
C -2.769 0.347 -0.740
C 0.766 -0.606 0.699
C 2.860 0.362 -1.076
C 0.654 -0.732 3.083
O 1.606 -0.140 -1.523
C 0.542 0.084 -0.634
H 0.414 -0.287 4.041
H 3.570 0.144 -1.867
H -0.879 -0.006 -2.270
H -0.761 2.169 -1.965
H 3.176 -0.130 -0.156
O 0.352 1.443 -0.357
C 1.440 -2.535 1.947
C -3.807 0.300 0.340
H 2.816 1.438 -0.906
C -0.657 -0.543 -1.352
C 0.450 -0.010 1.912
H -0.429 -1.582 -1.575

Rotational constants (GHz): 0.715, 0.447, 0.333

COC(COC(F)(F)F)(OC)C(C)C, C8H15F3O3:

29
C8H15F3O3
C 0.175 1.179 0.674
C 1.319 -2.144 -0.429
H -1.836 1.885 0.175
H 1.514 2.513 1.683
H 2.325 -2.503 -0.232
C -1.179 -0.822 -0.088
H -2.004 -0.167 -0.355
O -1.310 -1.251 1.273
C 0.145 -0.071 -0.225
F -2.396 -3.142 0.830
C -0.808 2.242 0.196
H 1.156 -2.095 -1.506
H 1.325 0.538 -3.210
O 0.149 0.180 -1.615
C 1.564 1.783 0.876
H -0.156 0.815 1.648
O 1.236 -0.857 0.164
H -0.554 2.590 -0.805
H 2.293 1.024 1.146
H -0.774 3.098 0.868
C -2.390 -1.994 1.522
F -2.409 -2.290 2.809
H 0.603 -2.834 0.020
H 2.214 0.405 -1.677
H 1.918 2.304 -0.011
H 1.279 1.872 -2.045
C 1.312 0.788 -2.153
F -3.532 -1.364 1.219
H -1.179 -1.682 -0.753

Rotational constants (GHz): 1.093, 0.413, 0.372